Reaction enthalpies from bond strengths (calculated, isolated molecules, 298.15 K, bond dissociation enthalpies in kJ/mol, ±2 kJ/mol):

CN(C)CC=CS + ClCl → SC=CCl + CN(C)CCl: ΔH -108.9 kJ/mol
  broken: C-C in CN(C)CC=CS 394.2, Cl-Cl in ClCl 242.0
  formed: C-Cl in SC=CCl 402.5, C-Cl in CN(C)CCl 342.6